Computed electron affinities of radicals (gas phase, 298.15 K, from a machine-learned potential, ±2 kJ/mol)

radical,anion,electron affinity (kJ/mol)
[CH2]C(=O)NCC#CCC,[CH2-]C(=O)NCC#CCC,155.8
[NH]C(O)CC=O,[NH-]C(O)CC=O,173.7
CC(=O)C[CH]C(N)=O,CC(=O)C[CH-]C(N)=O,185.0
CC(=O)[CH]CC(N)=O,CC(=O)[CH-]CC(N)=O,229.9
NC(O)[CH]C=O,NC(O)[CH-]C=O,230.7
[CH2]C(=O)CCC(N)=O,[CH2-]C(=O)CCC(N)=O,244.0
[CH2]C(=O)Oc1ncc[nH]1,[CH2-]C(=O)Oc1ncc[nH]1,244.8
NC([O])CC=O,NC([O-])CC=O,251.1
CSC[N]C(=O)NCCN,CSC[N-]C(=O)NCCN,258.8
CSCNC(=O)[N]CCN,CSCNC(=O)[N-]CCN,269.7
CCC#CC[N]C(C)=O,CCC#CC[N-]C(C)=O,271.8
CC(=O)OC1=NC=C[N]1,CC(=O)Oc1ncc[n-]1,288.1
CC(=O)CCC([NH])=O,CC(=O)CCC([NH-])=O,288.7
C=CC1=Nc2ccc(-c3ccccc3)cc2[N]1,C=Cc1nc2ccc(-c3ccccc3)cc2[n-]1,305.7